**Geometry and vibrations (computed, gas phase, Å, at the energy minimum)**

O/N=C/c1cccc2cc(/N=C\c3ccccc3)ccc12, C18H14N2O:

Frequencies (harmonic, cm-1): 17, 24, 45, 62, 100, 114, 141, 156, 181, 199, 252, 299, 322, 334, 358, 395, 409, 429, 433, 447, 464, 495, 529, 546, 586, 608, 624, 648, 657, 692, 705, 721, 757, 767, 772, 806, 842, 861, 863, 884, 897, 918, 931, 966, 970, 976, 983, 988, 993, 1001, 1011, 1017, 1049, 1075, 1100, 1107, 1170, 1175, 1175, 1192, 1203, 1218, 1238, 1254, 1293, 1306, 1324, 1357, 1376, 1389, 1408, 1428, 1453, 1469, 1485, 1498, 1530, 1548, 1618, 1627, 1632, 1648, 1659, 1679, 1696, 3099, 3108, 3173, 3176, 3178, 3182, 3186, 3193, 3197, 3205, 3208, 3215, 3244, 3844
Zero-point energy: 722.4 kJ/mol
Entropy at 298.15 K (vibrations below 60 cm^-1 counted as 60): 551.7 J/(mol K)
Rotational constants (GHz): 0.581, 0.162, 0.155

35
O/N=C/c1cccc2cc(/N=C\c3ccccc3)ccc12
C -2.49 3.68 -0.44
C -0.90 -3.43 1.03
H -1.99 -0.23 -1.16
H 1.99 0.80 -2.30
N -0.52 1.48 -2.58
H -2.25 4.00 2.92
H -2.41 -2.15 0.24
C -0.57 2.48 0.39
H -1.60 -4.07 1.55
C -1.11 2.50 -2.09
H 5.68 -2.85 0.13
C 1.41 -2.89 0.46
H 2.88 -1.08 -0.98
C -0.44 -1.51 -0.37
H 0.83 -4.53 1.68
C -0.88 2.90 1.68
H -3.10 4.00 -1.27
O 4.99 -3.37 0.55
H -1.50 3.21 -2.82
H -0.25 2.60 2.50
C -2.01 3.68 1.92
C 2.80 -3.30 0.65
C -1.38 2.86 -0.68
H 0.31 1.87 0.23
C -2.81 4.08 0.85
C -1.35 -2.36 0.31
C 0.48 -3.69 1.11
H -3.68 4.70 1.03
H 2.96 -4.20 1.24
C -0.06 0.42 -1.78
N 3.82 -2.70 0.17
C 1.33 0.16 -1.74
C -0.93 -0.41 -1.12
C 0.95 -1.77 -0.30
C 1.82 -0.90 -1.01

CP(C)CC(=O)C(=O)CC=O, C7H11O3P:

Frequencies (harmonic, cm-1): 48, 58, 78, 80, 106, 142, 147, 176, 206, 233, 258, 274, 306, 363, 411, 510, 515, 593, 664, 700, 708, 729, 751, 798, 849, 867, 910, 934, 942, 976, 1010, 1074, 1169, 1196, 1224, 1309, 1326, 1340, 1343, 1415, 1438, 1445, 1460, 1473, 1475, 1490, 1735, 1766, 1783, 2966, 3036, 3039, 3062, 3075, 3117, 3124, 3124, 3133, 3141, 3143
Zero-point energy: 447.2 kJ/mol
Entropy at 298.15 K (vibrations below 60 cm^-1 counted as 60): 482.1 J/(mol K)
Rotational constants (GHz): 1.384, 0.720, 0.680

22
CP(C)CC(=O)C(=O)CC=O
C 2.11 1.34 -0.12
O -2.37 -0.29 0.18
H -0.94 -2.84 1.25
H 2.69 1.79 -0.93
C -0.33 1.65 -1.49
H 0.37 -3.64 -0.67
H -1.36 1.67 1.38
C -1.37 -0.87 0.52
H 1.97 0.28 -0.33
O 0.48 -1.75 -1.34
H -0.23 0.58 -1.64
C -0.00 -2.60 -0.64
C -0.32 1.33 1.38
H 0.17 1.64 2.30
H -1.39 1.92 -1.44
P 0.53 2.27 0.01
O 0.67 -0.82 1.70
C -0.24 -0.14 1.26
H 0.10 2.17 -2.35
C -1.15 -2.35 0.30
H 2.67 1.45 0.80
H -2.06 -2.78 -0.13

C=CCCC(=O)SCOC(F)(F)F, C7H9F3O2S:

Frequencies (harmonic, cm-1): 15, 17, 31, 41, 71, 104, 110, 178, 208, 252, 277, 336, 377, 424, 438, 441, 490, 552, 608, 624, 649, 677, 716, 820, 854, 888, 930, 942, 948, 968, 1011, 1022, 1065, 1074, 1139, 1194, 1218, 1255, 1259, 1281, 1306, 1323, 1357, 1378, 1383, 1458, 1470, 1481, 1492, 1696, 1771, 3044, 3053, 3078, 3093, 3110, 3141, 3150, 3151, 3240
Zero-point energy: 416.8 kJ/mol
Entropy at 298.15 K (vibrations below 60 cm^-1 counted as 60): 502.5 J/(mol K)
Rotational constants (GHz): 1.633, 0.276, 0.271

22
C=CCCC(=O)SCOC(F)(F)F
F 3.19 -3.80 -0.05
H 0.57 2.69 0.24
C 1.37 -1.81 0.47
C -2.66 1.52 0.46
H -2.91 1.63 1.51
H 0.71 -1.88 -0.40
C 3.21 -2.63 -0.70
F 2.53 -2.81 -1.83
F 4.46 -2.35 -1.00
C -3.33 0.63 -0.28
H 1.29 -2.68 1.10
O 0.17 0.25 -1.05
S 0.87 -0.39 1.42
H -4.11 0.02 0.15
O 2.72 -1.62 0.04
C -1.55 2.38 -0.06
H -1.75 3.43 0.17
H -0.25 2.02 1.64
H -1.49 2.28 -1.15
C 0.24 0.63 0.09
H -3.10 0.49 -1.33
C -0.21 2.00 0.55

CC(=O)COC(=O)c1cccc(Br)c1, C10H9BrO3:

Frequencies (harmonic, cm-1): 23, 40, 48, 98, 102, 120, 144, 189, 243, 285, 296, 319, 354, 422, 432, 456, 494, 502, 628, 664, 685, 734, 758, 818, 823, 844, 908, 921, 947, 974, 1005, 1015, 1053, 1094, 1102, 1116, 1159, 1182, 1214, 1289, 1303, 1327, 1334, 1391, 1409, 1448, 1464, 1476, 1487, 1512, 1619, 1642, 1782, 1804, 3043, 3068, 3114, 3125, 3166, 3197, 3213, 3220, 3231
Zero-point energy: 447.9 kJ/mol
Entropy at 298.15 K (vibrations below 60 cm^-1 counted as 60): 496.3 J/(mol K)
Rotational constants (GHz): 1.057, 0.218, 0.191

23
CC(=O)COC(=O)c1cccc(Br)c1
H -0.39 -0.50 -3.12
H -3.76 -0.68 -2.41
C -3.07 -1.48 -2.67
O 0.11 -0.03 -1.23
H -2.83 -1.37 -3.72
C 1.39 1.36 3.14
H 2.25 -0.37 -0.21
C 0.42 1.24 2.15
H -3.55 -2.44 -2.49
O -1.62 -2.07 -0.87
O -1.46 0.92 0.06
Br 4.70 -0.44 1.44
H -1.47 0.69 -2.36
H 1.15 1.84 4.08
C 0.74 0.63 0.94
H -0.58 1.63 2.29
C -0.90 -0.23 -2.20
C 2.96 0.24 1.72
C 2.67 0.86 2.93
C -0.33 0.53 -0.09
C 2.01 0.12 0.72
C -1.85 -1.35 -1.81
H 3.43 0.94 3.70

C=COB(OB(O)O)[C@@H]1OCN[C@@]2(OC3CC3)CCCN[C@@H]12, C12H22B2N2O6:

Frequencies (harmonic, cm-1): 25, 44, 47, 59, 62, 80, 90, 104, 123, 138, 142, 158, 190, 213, 222, 260, 280, 305, 334, 344, 355, 360, 388, 410, 442, 473, 492, 495, 519, 522, 534, 554, 612, 634, 644, 677, 687, 728, 744, 764, 779, 796, 825, 831, 836, 849, 875, 880, 885, 906, 915, 934, 978, 980, 981, 998, 1002, 1016, 1029, 1044, 1056, 1063, 1075, 1077, 1108, 1126, 1136, 1145, 1155, 1173, 1175, 1193, 1195, 1200, 1212, 1238, 1243, 1248, 1286, 1300, 1328, 1333, 1337, 1354, 1362, 1378, 1379, 1384, 1394, 1396, 1402, 1421, 1424, 1441, 1464, 1478, 1479, 1485, 1491, 1500, 1510, 1513, 1518, 1698, 3019, 3027, 3033, 3038, 3053, 3076, 3077, 3094, 3099, 3140, 3146, 3151, 3172, 3196, 3200, 3236, 3248, 3275, 3516, 3563, 3642, 3900
Zero-point energy: 965.2 kJ/mol
Entropy at 298.15 K (vibrations below 60 cm^-1 counted as 60): 631.4 J/(mol K)
Rotational constants (GHz): 0.356, 0.241, 0.238

44
C=COB(OB(O)O)[C@@H]1OCN[C@@]2(OC3CC3)CCCN[C@@H]12
O -2.32 0.30 -1.28
C -1.22 0.62 0.84
H 1.08 1.84 1.80
H -2.31 3.43 2.31
H 4.04 1.24 -0.50
C -0.38 -3.86 -3.12
H 1.08 -0.97 1.38
O -1.05 -2.22 -1.58
C -1.18 0.78 -1.97
N -2.17 1.64 1.27
C -0.01 1.21 0.10
C -1.55 2.70 2.05
O 0.99 -1.59 2.12
H -0.86 0.11 1.74
H 1.46 2.75 0.34
H 0.15 -4.77 -3.33
H 2.84 -1.60 -0.13
H -2.87 -0.64 0.42
H -0.99 -3.97 2.64
H 0.09 -3.88 -1.05
H -1.20 2.25 2.99
H -0.88 -3.34 -3.92
C -0.36 3.36 1.36
O 0.87 0.08 -0.08
H -0.83 2.61 -1.13
N -0.37 1.71 -1.22
H 1.87 0.85 -1.75
C 2.04 0.33 -0.82
C 3.06 -0.76 -0.77
C -0.40 -3.39 -1.88
B -1.14 -1.75 -0.30
C 3.32 0.56 -0.08
H 3.60 -0.99 -1.68
O -0.27 -3.39 2.88
H -0.72 3.94 0.50
B -0.01 -2.48 1.91
O -0.73 -2.52 0.73
H -0.56 -0.05 -2.28
C 0.65 2.31 0.92
C -1.93 -0.38 -0.07
H 3.27 0.56 1.00
H -1.56 1.29 -2.86
H 0.12 4.08 2.03
H -2.64 2.01 0.45